Conformers (calculated, isolated molecules, atoms numbered as in the SMILES, hydrogens last, machine-learned potential, ±0.4 kJ/mol)

**O=C1C[C@H](O)CCN1CO**

conformer: shape, ΔE (kJ/mol)
1: C3-C4-O5-H14 56°; C7-N8-C9-O10 -88°; N8-C9-O10-H21 -69°; hydrogen bond O10-H···O1 2.27 Å, 0.0
2: C3-C4-O5-H14 59°; C7-N8-C9-O10 90°; N8-C9-O10-H21 70°; hydrogen bond O10-H···O1 2.26 Å, 1.4
3: C3-C4-O5-H14 58°; C7-N8-C9-O10 117°; N8-C9-O10-H21 67°; hydrogen bond O10-H···O1 2.18 Å, 1.7
4: C3-C4-O5-H14 175°; C7-N8-C9-O10 -104°; N8-C9-O10-H21 -68°; hydrogen bond O10-H···O1 2.26 Å, 5.0
5: C3-C4-O5-H14 -57°; C7-N8-C9-O10 -105°; N8-C9-O10-H21 -68°; hydrogen bond O10-H···O1 2.24 Å, 6.1

**O=C1C[C@H](O)CCN1Cc1ccccc1**

1: C3-C4-O5-H19 54°; C7-N8-C9-C10 -69°; N8-C9-C10-C11 -73°, 0.0
2: C3-C4-O5-H19 57°; C7-N8-C9-C10 69°; N8-C9-C10-C11 70°, 0.9
3: C3-C4-O5-H19 58°; C7-N8-C9-C10 -77°; N8-C9-C10-C11 111°, 1.5
4: C3-C4-O5-H19 175°; C7-N8-C9-C10 70°; N8-C9-C10-C11 -104°, 2.1
5: C3-C4-O5-H19 -49°; C7-N8-C9-C10 -72°; N8-C9-C10-C11 105°, 2.7

**O=C1C[C@H](O)CCN1O**

1: C3-C4-O5-H13 57°; C7-N8-O9-H18 -156°; hydrogen bond O9-H···O1 1.91 Å, 0.0
2: C3-C4-O5-H13 60°; C7-N8-O9-H18 160°; hydrogen bond O9-H···O1 1.91 Å, 2.9
3: C3-C4-O5-H13 175°; C7-N8-O9-H18 159°; hydrogen bond O9-H···O1 1.90 Å, 3.7
4: C3-C4-O5-H13 -61°; C7-N8-O9-H18 159°; hydrogen bond O9-H···O1 1.90 Å, 5.1
5: C3-C4-O5-H13 -46°; C7-N8-O9-H18 -163°; hydrogen bond O9-H···O1 1.90 Å, 5.6

**O=C1C[C@H](S)CCN1Br**

1: C3-C4-S5-H13 -61°, 0.0
2: C3-C4-S5-H13 -46°, 0.4
3: C3-C4-S5-H13 57°, 0.7
4: C3-C4-S5-H13 56°, 1.7
5: C3-C4-S5-H13 66°, 13.0